## Conformers (calculated, isolated molecules, atoms numbered as in the SMILES, hydrogens last, ±0.1 kcal/mol)

### C[Si](C)(C)[C@@H](F)CC(F)(F)F

conformer,shape,ΔE (kcal/mol)
1,C1-Si2-C5-F6 177°; Si2-C5-C7-C8 171°; C5-C7-C8-F9 64°,0.00
2,C1-Si2-C5-F6 37°; Si2-C5-C7-C8 70°; C5-C7-C8-F9 172°,0.83

### c1cc2ccc(COC3CCCCC3)cc2cn1

conformer,shape,ΔE (kcal/mol)
1,C5-C6-C7-O8 -51°; C6-C7-O8-C9 -72°; C7-O8-C9-C10 158°; O8 on C9 axial,0.00
2,C5-C6-C7-O8 162°; C6-C7-O8-C9 -77°; C7-O8-C9-C10 158°; O8 on C9 axial,0.38
3,C5-C6-C7-O8 55°; C6-C7-O8-C9 77°; C7-O8-C9-C10 148°; O8 on C9 axial,0.56
4,C5-C6-C7-O8 46°; C6-C7-O8-C9 98°; C7-O8-C9-C10 168°; O8 on C9 axial,0.63

### Cc1cnc(/C=N/O)c(NC(=O)[C@@H]2CCN[C@@H]3CCO[C@@]3(Cl)C2)c1

conformer,shape,ΔE (kcal/mol)
1,N4-C5-C6-N7 179°; C6-N7-O8-H30 170°; C5-C9-N10-C11 148°; C9-N10-C11-O12 15°; N10-C11-C13-C14 -162°; hydrogen bond O8-H···O20 2.13 Å; hydrogen bond N10-H···N7 1.82 Å,0.00
2,N4-C5-C6-N7 179°; C6-N7-O8-H30 -179°; C5-C9-N10-C11 -169°; C9-N10-C11-O12 -5°; N10-C11-C13-C14 -77°; hydrogen bond N10-H···N7 1.90 Å,1.96
3,N4-C5-C6-N7 -179°; C6-N7-O8-H30 -176°; C5-C9-N10-C11 179°; C9-N10-C11-O12 3°; N10-C11-C13-C14 80°; hydrogen bond N10-H···N7 1.86 Å,2.23
4,N4-C5-C6-N7 179°; C6-N7-O8-H30 180°; C5-C9-N10-C11 -173°; C9-N10-C11-O12 -4°; N10-C11-C13-C14 -79°; hydrogen bond N10-H···N7 1.90 Å,2.35